# Computed enthalpies of homolysis (gas phase, 298.15 K, some bonds left out, machine-learned potential, ±0.5 kcal/mol)

## COCSCC(C)C

{"bond": "C-O", "radicals_formed": "methyl radical ([CH3]) + CC(C)CSC[O]", "enthalpy_of_homolysis_kcal_per_mol": 82.4}
{"bond": "C-O", "radicals_formed": "methoxy radical (C[O]) + [CH2]SCC(C)C", "enthalpy_of_homolysis_kcal_per_mol": 79.2}
{"bond": "C-S", "radicals_formed": "[CH2]OC + CC(C)C[S]", "enthalpy_of_homolysis_kcal_per_mol": 71.6}
{"bond": "C-S", "radicals_formed": "COC[S] + [CH2]C(C)C", "enthalpy_of_homolysis_kcal_per_mol": 74.7}
{"bond": "C-C", "radicals_formed": "[CH2]SCOC + isopropyl radical (C[CH]C)", "enthalpy_of_homolysis_kcal_per_mol": 81.6}
{"bond": "C-C", "radicals_formed": "C[CH]CSCOC + methyl radical ([CH3])", "enthalpy_of_homolysis_kcal_per_mol": 87.1}
{"bond": "C-H", "radicals_formed": "[CH2]OCSCC(C)C + hydrogen atom ([H])", "enthalpy_of_homolysis_kcal_per_mol": 97.0}
{"bond": "C-H", "radicals_formed": "CO[CH]SCC(C)C + hydrogen atom ([H])", "enthalpy_of_homolysis_kcal_per_mol": 93.0}
{"bond": "C-H", "radicals_formed": "COCS[CH]C(C)C + hydrogen atom ([H])", "enthalpy_of_homolysis_kcal_per_mol": 94.5}
{"bond": "C-H", "radicals_formed": "COCSC[C](C)C + hydrogen atom ([H])", "enthalpy_of_homolysis_kcal_per_mol": 96.0}
{"bond": "C-H", "radicals_formed": "[CH2]C(C)CSCOC + hydrogen atom ([H])", "enthalpy_of_homolysis_kcal_per_mol": 101.8}

## O=C(CO)OO[N+](=O)[O-]

{"bond": "C-O", "radicals_formed": "[CH2]C(=O)OO[N+](=O)[O-] + hydroxyl radical ([OH])", "enthalpy_of_homolysis_kcal_per_mol": 89.0}
{"bond": "O-O", "radicals_formed": "[O]C(=O)CO + [O][N+](=O)[O-]", "enthalpy_of_homolysis_kcal_per_mol": 31.2}
{"bond": "C-H", "radicals_formed": "O=C([CH]O)OO[N+](=O)[O-] + hydrogen atom ([H])", "enthalpy_of_homolysis_kcal_per_mol": 84.1}
{"bond": "O-H", "radicals_formed": "[O]CC(=O)OO[N+](=O)[O-] + hydrogen atom ([H])", "enthalpy_of_homolysis_kcal_per_mol": 109.4}
{"bond": "N-O", "radicals_formed": "[O]OC(=O)CO + O=[N+][O-]", "enthalpy_of_homolysis_kcal_per_mol": 28.2}